Reaction enthalpies from bond strengths, calculated (isolated molecules, 298.15 K, bond dissociation enthalpies in kJ/mol, ±2 kJ/mol)

ONC1CCCCC1 + C (methane) → CO (methanol) + NC1CCCCC1 (aminocyclohexane)
Broken: O-N in ONC1CCCCC1 266.7, C-H in C (methane) 438.0
Formed: O-C in CO (methanol) 384.1, N-H in NC1CCCCC1 (aminocyclohexane) 420.7
ΔH = 704.7 - 804.8 = -100.1 kJ/mol